Conformers, computed (gas phase, atoms numbered as in the SMILES, hydrogens last, ±0.4 kJ/mol):

COC(=O)[C@]1(C(=O)O)C[C@H](C)[C@H](S)N[C@H]1NO

conformer: shape, relative energy (kJ/mol)
1: C1-O2-C3-O4 -3°; O2-C3-C5-C6 -178°; C3-C5-C6-O7 -100°; C5-C6-O8-H21 -177°; C10-C12-S13-H29 -52°; C3 on C5 equatorial; C6 on C5 axial; C11 on C10 equatorial; S13 on C12 axial; N16 on C15 equatorial, 0.00
2: C1-O2-C3-O4 6°; O2-C3-C5-C6 -9°; C3-C5-C6-O7 95°; C5-C6-O8-H21 177°; C10-C12-S13-H29 172°; C3 on C5 equatorial; C6 on C5 axial; C11 on C10 equatorial; S13 on C12 axial; N16 on C15 equatorial; hydrogen bond N16-H···O7 2.06 Å, 1.10
3: C1-O2-C3-O4 -3°; O2-C3-C5-C6 -163°; C3-C5-C6-O7 158°; C5-C6-O8-H21 12°; C10-C12-S13-H29 -172°; C3 on C5 equatorial; C6 on C5 axial; C11 on C10 equatorial; S13 on C12 axial; N16 on C15 equatorial; hydrogen bond O8-H···O4 1.67 Å; hydrogen bond N14-H···O7 2.16 Å, 5.59
4: C1-O2-C3-O4 -5°; O2-C3-C5-C6 179°; C3-C5-C6-O7 -101°; C5-C6-O8-H21 -176°; C10-C12-S13-H29 81°; C3 on C5 equatorial; C6 on C5 axial; C11 on C10 equatorial; S13 on C12 axial; N16 on C15 equatorial, 7.96
5: C1-O2-C3-O4 0°; O2-C3-C5-C6 -109°; C3-C5-C6-O7 -141°; C5-C6-O8-H21 177°; C10-C12-S13-H29 -66°; C3 on C5 axial; C6 on C5 equatorial; C11 on C10 axial; S13 on C12 equatorial; N16 on C15 axial; hydrogen bond O17-H···O7 2.25 Å, 13.24

CP(C)N1NC[C@H]2C[C@H](S(N)(=O)=O)CCC[C@@H]21

1: C1-P2-N4-N5 60°; C8-C9-S10-N11 55°; C9-S10-N11-H31 119°, 0.00
2: C1-P2-N4-N5 173°; C8-C9-S10-N11 55°; C9-S10-N11-H31 119°, 9.48
3: C1-P2-N4-N5 173°; C8-C9-S10-N11 170°; C9-S10-N11-H31 -114°, 9.79
4: C1-P2-N4-N5 -81°; C8-C9-S10-N11 171°; C9-S10-N11-H31 -115°, 11.35
5: C1-P2-N4-N5 59°; C8-C9-S10-N11 67°; C9-S10-N11-H31 -126°, 16.43

CP(C)N1NC[C@H]2C[C@@H](S(N)(=O)=O)CCC[C@@H]21

1: C1-P2-N4-N5 -40°; C8-C9-S10-N11 67°; C9-S10-N11-H31 -118°, 0.00
2: C1-P2-N4-N5 61°; C8-C9-S10-N11 -171°; C9-S10-N11-H31 -118°, 0.69
3: C1-P2-N4-N5 75°; C8-C9-S10-N11 67°; C9-S10-N11-H31 -116°, 8.96
4: C1-P2-N4-N5 175°; C8-C9-S10-N11 -171°; C9-S10-N11-H31 116°, 10.24
5: C1-P2-N4-N5 175°; C8-C9-S10-N11 -59°; C9-S10-N11-H31 117°, 10.36

COC(Cl)(CCC(C)=O)OC

1: C1-O2-C3-Cl4 67°; O2-C3-C5-C6 -173°; C3-C5-C6-C7 -179°; C5-C6-C7-C8 -176°; O2-C3-O10-C11 -46°, 0.00
2: C1-O2-C3-Cl4 64°; O2-C3-C5-C6 -59°; C3-C5-C6-C7 175°; C5-C6-C7-C8 173°; O2-C3-O10-C11 -49°, 2.04
3: C1-O2-C3-Cl4 -67°; O2-C3-C5-C6 168°; C3-C5-C6-C7 -80°; C5-C6-C7-C8 140°; O2-C3-O10-C11 46°, 2.66
4: C1-O2-C3-Cl4 69°; O2-C3-C5-C6 63°; C3-C5-C6-C7 -77°; C5-C6-C7-C8 128°; O2-C3-O10-C11 -177°, 5.61
5: C1-O2-C3-Cl4 -169°; O2-C3-C5-C6 54°; C3-C5-C6-C7 -70°; C5-C6-C7-C8 130°; O2-C3-O10-C11 -58°, 6.45

O=CC(=O)/C=C/[C@H](O)[SiH3]

1: O1-C2-C3-O4 180°; C2-C3-C5-C6 178°; C5-C6-C7-O8 9°; C6-C7-O8-H14 180°, 0.00
2: O1-C2-C3-O4 -179°; C2-C3-C5-C6 178°; C5-C6-C7-O8 7°; C6-C7-O8-H14 -65°, 0.31
3: O1-C2-C3-O4 -177°; C2-C3-C5-C6 -179°; C5-C6-C7-O8 -142°; C6-C7-O8-H14 60°, 2.24
4: O1-C2-C3-O4 179°; C2-C3-C5-C6 0°; C5-C6-C7-O8 10°; C6-C7-O8-H14 -180°, 2.84
5: O1-C2-C3-O4 174°; C2-C3-C5-C6 -3°; C5-C6-C7-O8 8°; C6-C7-O8-H14 -70°, 3.69

Cc1cc(O)c(P(C)C)cc1C(C)(C)C[C@H](C)CO

1: C3-C4-O5-H24 180°; C4-C6-P7-C8 -126°; C10-C11-C12-C13 2°; C11-C12-C15-C16 29°; C12-C15-C16-C17 -165°, 0.00
2: C3-C4-O5-H24 -179°; C4-C6-P7-C8 -128°; C10-C11-C12-C13 4°; C11-C12-C15-C16 30°; C12-C15-C16-C17 -174°, 2.32
3: C3-C4-O5-H24 180°; C4-C6-P7-C8 130°; C10-C11-C12-C13 -6°; C11-C12-C15-C16 70°; C12-C15-C16-C17 -64°, 3.16
4: C3-C4-O5-H24 166°; C4-C6-P7-C8 173°; C10-C11-C12-C13 -175°; C11-C12-C15-C16 -62°; C12-C15-C16-C17 -153°, 8.19
5: C3-C4-O5-H24 -1°; C4-C6-P7-C8 51°; C10-C11-C12-C13 -120°; C11-C12-C15-C16 -32°; C12-C15-C16-C17 -67°, 12.29